# Isomers (computed, isolated molecules, 298.15 K)

## C8H13NO2 (±0.5 kcal/mol)

{"isomer": "CC(=O)C[C@@H](C#N)CCCO", "enthalpy_above_the_lowest_of_these_kcal_per_mol": 0.0}
{"isomer": "CC#CCC(=O)NCCOC", "enthalpy_above_the_lowest_of_these_kcal_per_mol": 31.8}

## C7H10N4 (±0.2 kcal/mol)

{"isomer": "C1C[C@@H]2Cc3n[nH]nc3[C@@H]2N1", "enthalpy_above_the_lowest_of_these_kcal_per_mol": 0.0}
{"isomer": "C1C[C@@H]2Cc3n[nH]nc3[C@H]2N1", "enthalpy_above_the_lowest_of_these_kcal_per_mol": 13.6}

## C3H5BrO2S (±0.3 kcal/mol)

{"isomer": "O=C(O)[C@@H](S)CBr", "enthalpy_above_the_lowest_of_these_kcal_per_mol": 0.0}
{"isomer": "O=C(O)C[C@@H](S)Br", "enthalpy_above_the_lowest_of_these_kcal_per_mol": 0.7}
{"isomer": "O=C(CBr)OCS", "enthalpy_above_the_lowest_of_these_kcal_per_mol": 12.4}
{"isomer": "O=C(CS)OCBr", "enthalpy_above_the_lowest_of_these_kcal_per_mol": 12.8}
{"isomer": "O=C(CBr)[C@@H](O)S", "enthalpy_above_the_lowest_of_these_kcal_per_mol": 19.5}
{"isomer": "OCC(=S)OCBr", "enthalpy_above_the_lowest_of_these_kcal_per_mol": 29.8}

## C11H20N6O2S (±0.9 kcal/mol)

{"isomer": "CN[C@@H]1CCNC[C@H]1NC(=O)N(CCO)c1ncns1", "enthalpy_above_the_lowest_of_these_kcal_per_mol": 0.0}
{"isomer": "NN[C@@H](CC[C@H]1CCC[C@@H]1S(N)(=O)=O)c1cnncn1", "enthalpy_above_the_lowest_of_these_kcal_per_mol": 51.6}
{"isomer": "CC(C)[C@@H]1NCC[C@H]2NCC[C@]21S(=O)(=O)c1nn[nH]n1", "enthalpy_above_the_lowest_of_these_kcal_per_mol": 58.6}

## C8H13BrO (±0.2 kcal/mol)

{"isomer": "CC(=O)[C@H]1CC[C@H](Br)CC1", "enthalpy_above_the_lowest_of_these_kcal_per_mol": 0.0}
{"isomer": "CC(=O)[C@H]1CC[C@@H](Br)CC1", "enthalpy_above_the_lowest_of_these_kcal_per_mol": 0.6}

## C14H26ClP (±0.3 kcal/mol)

{"isomer": "CP(C)[C@@]1(Cl)CCCC[C@H]2CCCC[C@@H]2C1", "enthalpy_above_the_lowest_of_these_kcal_per_mol": 0.0}
{"isomer": "CP(C)[C@@]1(Cl)CCCC[C@@H]2CCCC[C@@H]2C1", "enthalpy_above_the_lowest_of_these_kcal_per_mol": 0.6}
{"isomer": "CP(C)[C@@]1(Cl)CCCC[C@H]2CCCC[C@H]2C1", "enthalpy_above_the_lowest_of_these_kcal_per_mol": 1.1}
{"isomer": "CP(C)[C@@]1(Cl)CCCC[C@@H]2CCCC[C@H]2C1", "enthalpy_above_the_lowest_of_these_kcal_per_mol": 4.0}

## C4H6BrNOS (±0.18 kcal/mol)

{"isomer": "C[S@@](=O)[C@@H](C#N)CBr", "enthalpy_above_the_lowest_of_these_kcal_per_mol": 0.0}
{"isomer": "C[S@@](=O)[C@H](C#N)CBr", "enthalpy_above_the_lowest_of_these_kcal_per_mol": 0.5}

## C4H10O2S (±0.3 kcal/mol)

{"isomer": "CS[C@@H](O)[C@@H](C)O", "enthalpy_above_the_lowest_of_these_kcal_per_mol": 0.0}
{"isomer": "CO[C@@](C)(O)SC", "enthalpy_above_the_lowest_of_these_kcal_per_mol": 5.7}
{"isomer": "CO[C@@H](O)CSC", "enthalpy_above_the_lowest_of_these_kcal_per_mol": 6.4}
{"isomer": "COC(C)(S)OC", "enthalpy_above_the_lowest_of_these_kcal_per_mol": 15.8}